Calculated positions (Å), relaxed molecules. Atoms in the order of the SMILES, hydrogens last

N#Cc1ccc(-c2cc(C(F)(F)F)[nH]n2)cc1:

atom x y z
N1 -0.516 -3.806 4.762
C2 -0.437 -3.053 3.885
C3 -0.336 -2.122 2.800
C4 0.174 -2.537 1.570
C5 0.268 -1.632 0.524
C6 -0.142 -0.308 0.689
C7 -0.038 0.650 -0.416
C8 0.432 0.434 -1.731
C9 0.314 1.657 -2.341
C10 0.636 2.102 -3.725
F11 0.351 3.403 -3.871
F12 -0.063 1.429 -4.640
F13 1.926 1.934 -4.015
N14 -0.193 2.508 -1.422
N15 -0.414 1.921 -0.246
C16 -0.653 0.099 1.925
C17 -0.751 -0.799 2.975
H18 0.492 -3.561 1.441
H19 0.665 -1.964 -0.424
H20 0.801 -0.473 -2.177
H21 -0.401 3.483 -1.545
H22 -0.969 1.123 2.051
H23 -1.146 -0.485 3.930

Bonds of each atom but hydrogen, with their lengths:
N1: C2 1.159
C2: N1 1.159, C3 1.433
C3: C2 1.433, C4 1.395, C17 1.398
C4: C3 1.395, C5 1.386, H18 1.080
C5: C4 1.386, C6 1.396, H19 1.080
C6: C5 1.396, C7 1.466, C16 1.398
C7: C6 1.466, C8 1.413, N15 1.336
C8: C7 1.413, C9 1.372, H20 1.076
C9: C8 1.372, C10 1.489, N14 1.351
C10: C9 1.489, F11 1.340, F12 1.334, F13 1.333
F11: C10 1.340
F12: C10 1.334
F13: C10 1.333
N14: C9 1.351, N15 1.333, H21 1.004
N15: C7 1.336, N14 1.333
C16: C6 1.398, C17 1.385, H22 1.079
C17: C3 1.398, C16 1.385, H23 1.080

Triple bond: N1#C2
Aromatic bonds: C3:C4, C3:C17, C4:C5, C5:C6, C6:C16, C7:C8, C7:N15, C8:C9, C9:N14, N14:N15, C16:C17

C=C(C)C=C=CS:

atom x y z
C1 -1.463 -1.886 -0.650
C2 -0.627 -0.975 -0.132
C3 0.559 -1.349 0.703
C4 -0.861 0.450 -0.384
C5 -0.102 1.415 0.088
C6 0.669 2.370 0.533
S7 2.086 3.024 -0.298
H8 -2.311 -1.587 -1.250
H9 -1.313 -2.943 -0.482
H10 1.478 -0.968 0.257
H11 0.483 -0.908 1.698
H12 0.637 -2.429 0.803
H13 -1.718 0.709 -0.997
H14 0.484 2.848 1.485
H15 2.001 2.228 -1.370

Bonds of each atom but hydrogen, with their lengths:
C1: C2 1.341, H8 1.081, H9 1.081
C2: C1 1.341, C3 1.498, C4 1.466
C3: C2 1.498, H10 1.090, H11 1.091, H12 1.087
C4: C2 1.466, C5 1.315, H13 1.085
C5: C4 1.315, C6 1.306
C6: C5 1.306, S7 1.768, H14 1.081
S7: C6 1.768, H15 1.338

Double bonds: C1=C2, C4=C5, C5=C6

CSC/C(=N/O)P(C)C:

atom x y z
C1 -1.764 0.954 2.427
S2 0.033 0.993 2.357
C3 0.329 -0.551 1.454
C4 -0.270 -0.520 0.079
N5 -1.304 -1.270 -0.051
O6 -1.883 -1.139 -1.327
P7 0.298 0.666 -1.208
C8 2.000 1.015 -0.606
C9 0.736 -0.491 -2.571
H10 -2.108 0.074 2.966
H11 -2.194 0.968 1.429
H12 -2.071 1.848 2.964
H13 1.411 -0.660 1.417
H14 -0.091 -1.389 2.009
H15 -2.652 -1.707 -1.260
H16 2.584 0.112 -0.431
H17 2.497 1.602 -1.378
H18 1.964 1.615 0.301
H19 -0.166 -0.864 -3.045
H20 1.313 0.075 -3.302
H21 1.336 -1.330 -2.221

Bonds of each atom but hydrogen, with their lengths:
C1: S2 1.799, H10 1.088, H11 1.087, H12 1.087
S2: C1 1.799, C3 1.813
C3: S2 1.813, C4 1.500, H13 1.088, H14 1.089
C4: C3 1.500, N5 1.284, P7 1.840
N5: C4 1.284, O6 1.407
O6: N5 1.407, H15 0.958
P7: C4 1.840, C8 1.839, C9 1.841
C8: P7 1.839, H16 1.090, H17 1.090, H18 1.088
C9: P7 1.841, H19 1.085, H20 1.090, H21 1.089

Double bond: C4=N5

C4=N5 Z: P7 and O6 on the same side